Calculated electron affinities of radicals (isolated molecules, 298.15 K, from a machine-learned potential, ±0.02 eV)

radical	anion	electron affinity (eV)
N#C[CH]C=N	N#C[CH-]C=N	2.382
Cc1nnsc1C=N[O]	Cc1nnsc1C=N[O-]	2.816
CSC1CN1C([NH])=O	CSC1CN1C([NH-])=O	3.022
O=C(CCCl)N=C[S]	O=C(CCCl)N=C[S-]	3.181